**Conformers (computed, gas phase, atoms numbered as in the SMILES, hydrogens last, ±0.4 kJ/mol)**

CCc1cc2[nH]cnc2c(C(F)(F)F)c1Cl:

conformer: shape | energy above the lowest (kJ/mol)
1: C1-C2-C3-C4 -97°; C9-C10-C11-F12 121° | 0.00
2: C1-C2-C3-C4 0°; C9-C10-C11-F12 0° | 1.46

CCc1cc2c(C)c(N)cc(C)c2cc1C#N:

1: C1-C2-C3-C4 100°; C6-C8-N9-H27 162° | 0.00
2: C1-C2-C3-C4 -100°; C6-C8-N9-H27 162° | 0.01
3: C1-C2-C3-C4 0°; C6-C8-N9-H27 -32° | 2.32

CCc1cc2c(NC)cccc2cc1N(C)C:

1: C1-C2-C3-C4 97°; C5-C6-N7-C8 171°; C13-C14-N15-C16 -24° | 0.00
2: C1-C2-C3-C4 -98°; C5-C6-N7-C8 171°; C13-C14-N15-C16 -100° | 0.92
3: C1-C2-C3-C4 -28°; C5-C6-N7-C8 170°; C13-C14-N15-C16 20° | 2.23
4: C1-C2-C3-C4 -96°; C5-C6-N7-C8 76°; C13-C14-N15-C16 27° | 12.21
5: C1-C2-C3-C4 77°; C5-C6-N7-C8 171°; C13-C14-N15-C16 104° | 18.92